# Effects of one substituent, calculated (isolated molecules, 298.15 K, ±2 kJ/mol)

## Bond dissociation enthalpy

substituent: molecule; product; bond dissociation enthalpy (kJ/mol)
aminomethyl: CC(=O)c1cccc(C(=O)NCCN)c1; CC(=O)c1[c]c(C(=O)NCCN)ccc1 + [H]; 462.2
acetamido: CC(=O)NCNC(=O)c1cccc(C(C)=O)c1; CC(=O)NCNC(=O)c1[c]c(C(C)=O)ccc1 + [H]; 462.4
H: CNC(=O)c1cccc(C(C)=O)c1; CNC(=O)c1[c]c(C(C)=O)ccc1 + [H]; 462.7
ethynyl: C#CCNC(=O)c1cccc(C(C)=O)c1; C#CCNC(=O)c1[c]c(C(C)=O)ccc1 + [H]; 463.0
carbamoyl: CC(=O)c1cccc(C(=O)NCC(N)=O)c1; CC(=O)c1[c]c(C(=O)NCC(N)=O)ccc1 + [H]; 463.1
amino: CC(=O)c1cccc(C(=O)NCN)c1; CC(=O)c1[c]c(C(=O)NCN)ccc1 + [H]; 463.2
mercapto: CC(=O)c1cccc(C(=O)NCS)c1; CC(=O)c1[c]c(C(=O)NCS)ccc1 + [H]; 463.8
ethyl: CCCNC(=O)c1cccc(C(C)=O)c1; CCCNC(=O)c1[c]c(C(C)=O)ccc1 + [H]; 466.0
methoxy: COCNC(=O)c1cccc(C(C)=O)c1; COCNC(=O)c1[c]c(C(C)=O)ccc1 + [H]; 470.9
methylsulfonyl: CC(=O)c1cccc(C(=O)NCS(C)(=O)=O)c1; CC(=O)c1[c]c(C(=O)NCS(C)(=O)=O)ccc1 + [H]; 472.7
acetoxy: CC(=O)OCNC(=O)c1cccc(C(C)=O)c1; CC(=O)OCNC(=O)c1[c]c(C(C)=O)ccc1 + [H]; 474.2
methoxycarbonyl: COC(=O)CNC(=O)c1cccc(C(C)=O)c1; COC(=O)CNC(=O)c1[c]c(C(C)=O)ccc1 + [H]; 474.9

substituent: molecule; product; bond dissociation enthalpy (kJ/mol)
aminomethyl: NCc1ccc([N+](=O)[O-])s1; NCc1[c]cc([N+](=O)[O-])s1 + [H]; 481.1
cyclopropyl: O=[N+]([O-])c1ccc(C2CC2)s1; O=[N+]([O-])c1c[c]c(C2CC2)s1 + [H]; 484.2
acetyl: CC(=O)c1ccc([N+](=O)[O-])s1; CC(=O)c1[c]cc([N+](=O)[O-])s1 + [H]; 484.2
isopropyl: CC(C)c1ccc([N+](=O)[O-])s1; CC(C)c1[c]cc([N+](=O)[O-])s1 + [H]; 484.6
ethyl: CCc1ccc([N+](=O)[O-])s1; CCc1[c]cc([N+](=O)[O-])s1 + [H]; 484.8
hydroxymethyl: O=[N+]([O-])c1ccc(CO)s1; O=[N+]([O-])c1c[c]c(CO)s1 + [H]; 485.2
benzyl: O=[N+]([O-])c1ccc(Cc2ccccc2)s1; O=[N+]([O-])c1c[c]c(Cc2ccccc2)s1 + [H]; 485.4
acetoxy: CC(=O)Oc1ccc([N+](=O)[O-])s1; CC(=O)Oc1[c]cc([N+](=O)[O-])s1 + [H]; 487.5
amino: Nc1ccc([N+](=O)[O-])s1; Nc1[c]cc([N+](=O)[O-])s1 + [H]; 488.6
bromo: O=[N+]([O-])c1ccc(Br)s1; O=[N+]([O-])c1c[c]c(Br)s1 + [H]; 491.3
trifluoromethyl: O=[N+]([O-])c1ccc(C(F)(F)F)s1; O=[N+]([O-])c1c[c]c(C(F)(F)F)s1 + [H]; 492.0
cyano: N#Cc1ccc([N+](=O)[O-])s1; N#Cc1[c]cc([N+](=O)[O-])s1 + [H]; 492.5

## Proton affinity

substituent: molecule; product; proton affinity (kJ/mol)
cyano: CC(=O)CNCC#N; CC(=O)C[NH2+]CC#N; 876.9
fluoro: CC(=O)CNCF; CC(=O)C[NH2+]CF; 882.2
chloro: CC(=O)CNCCl; CC(=O)C[NH2+]CCl; 884.6
trifluoromethyl: CC(=O)CNCC(F)(F)F; CC(=O)C[NH2+]CC(F)(F)F; 893.2
carboxy: CC(=O)CNCC(=O)O; CC(=O)C[NH2+]CC(=O)O; 928.7
acetoxy: CC(=O)CNCOC(C)=O; CC(=O)C[NH2+]COC(C)=O; 930.8
methylthio: CSCNCC(C)=O; CSC[NH2+]CC(C)=O; 934.3
H: CNCC(C)=O; C[NH2+]CC(C)=O; 939.0
vinyl: C=CCNCC(C)=O; C=CC[NH2+]CC(C)=O; 946.7
dimethylamino: CC(=O)CNCN(C)C; CC(=O)C[NH2+]CN(C)C; 949.6
methyl: CCNCC(C)=O; CC[NH2+]CC(C)=O; 950.1
tert-butyl: CC(=O)CNCC(C)(C)C; CC(=O)C[NH2+]CC(C)(C)C; 962.3